Heats of reaction (calculated, gas phase, 298.15 K, ±0.6 to 1.3 kcal/mol)

reaction,type,ΔH (kcal/mol)
CN(C)C[Si](C)(C)c1ccc(C=CNC(=O)C2CCSC2)cc1 + methane (C) -> C=CNC(=O)C1CCSC1 + Cc1ccc([Si](C)(C)CN(C)C)cc1,exchange of groups with methane,7.5
CN(C)C[Si](C)(C)c1ccc(C=CNC(=O)C2CCSC2)cc1 + chlorine (ClCl) -> CN(C)C[Si](C)(CCl)c1ccc(C=CNC(=O)C2CCSC2)cc1 + hydrogen chloride (Cl),chlorination of a saturated carbon,-23.7
CN(C)C[Si](C)(C)c1ccc(C=CNC(=O)C2CCSC2)cc1 + nitric acid (O[N+](=O)[O-]) -> CN(C)C[Si](C)(C)c1ccc(C=CNC(=O)C2CCSC2)c([N+](=O)[O-])c1 + water (O),nitration of the aromatic ring with nitric acid,-27.5
CN(C)C[Si](C)(C)c1ccc(C=CNC(=O)C2CCSC2)cc1 + methane (C) -> CC1CCSC1 + CN(C)C[Si](C)(C)c1ccc(C=CNC=O)cc1,exchange of groups with methane,10.8
CN(C)C[Si](C)(C)c1ccc(C=CNC(=O)C2CCSC2)cc1 + hydrogen chloride (Cl) -> CN(C)C[Si](C)(C)c1ccc(C(Cl)CNC(=O)C2CCSC2)cc1,addition of hydrogen chloride to the C=C bond,-8.8
CN(C)C[Si](C)(C)c1ccc(C=CNC(=O)C2CCSC2)cc1 + water (O) -> CN(C)C[Si](C)(C)c1ccc(C(O)CNC(=O)C2CCSC2)cc1,addition of water to the C=C bond,-5.0
CN(C)C[Si](C)(C)c1ccc(C=CNC(=O)C2CCSC2)cc1 + chlorine (ClCl) -> CN(C)C[Si](C)(C)c1ccc(C=CNC(=O)C2CCSC2)c(Cl)c1 + hydrogen chloride (Cl),chlorination of the aromatic ring,-28.3
CN(C)C[Si](C)(C)c1ccc(C=CNC(=O)C2CCSC2)cc1 + chlorine (ClCl) -> CN(C)C[Si](C)(C)c1ccc(C=CNC(=O)C2(Cl)CCSC2)cc1 + hydrogen chloride (Cl),chlorination of a saturated carbon,-28.3
CN(C)C[Si](C)(C)c1nnns1 + chlorine (ClCl) -> CN(C)C(Cl)[Si](C)(C)c1nnns1 + hydrogen chloride (Cl),chlorination of a saturated carbon,-35.3
CN(C)C[Si](C)(C)c1nnns1 + chlorine (ClCl) -> CN(C)C[Si](C)(CCl)c1nnns1 + hydrogen chloride (Cl),chlorination of a saturated carbon,-24.7
CN(C)Cc1nnc(Cl)c(C(O)=NO)n1 + chlorine (ClCl) -> CN(C)C(Cl)c1nnc(Cl)c(C(O)=NO)n1 + hydrogen chloride (Cl),chlorination of a saturated carbon,-30.5
CN(C)Cc1nnc(Cl)c(C(O)=NO)n1 + methane (C) -> trimethylamine (CN(C)C) + Cc1nnc(Cl)c(C(O)=NO)n1,exchange of groups with methane,2.2
CN(C)Cc1nnc(Cl)c(C(O)=NO)n1 + methane (C) -> Cc1nc(CN(C)C)nnc1Cl + OC=NO,exchange of groups with methane,-0.5
CN(C)Cc1nnc(Cl)c(C(O)=NO)n1 + hydrogen ([H][H]) -> CN(C)Cc1nnc(Cl)c(C(O)NO)n1,hydrogenation of the C=N bond,-12.2
CN(C)Cc1nnc(Cl)c(C(O)=NO)n1 + chlorine (ClCl) -> CN(CCl)Cc1nnc(Cl)c(C(O)=NO)n1 + hydrogen chloride (Cl),chlorination of a saturated carbon,-32.6
CN(C)Cc1nnc[nH]1 + chlorine (ClCl) -> CN(C)C(Cl)c1nnc[nH]1 + hydrogen chloride (Cl),chlorination of a saturated carbon,-31.8
CN(C)Cc1nnc[nH]1 + chlorine (ClCl) -> CN(CCl)Cc1nnc[nH]1 + hydrogen chloride (Cl),chlorination of a saturated carbon,-34.0
CN(C)Cc1nnc[nH]1 + chlorine (ClCl) -> CN(C)Cc1nnc(Cl)[nH]1 + hydrogen chloride (Cl),chlorination of the aromatic ring,-26.2
CN(C)Cc1nnc[nH]1 + methane (C) -> trimethylamine (CN(C)C) + Cc1nnc[nH]1,exchange of groups with methane,5.0
CN(C)Cc1nnc[nH]1 + nitric acid (O[N+](=O)[O-]) -> CN(C)Cc1nnc([N+](=O)[O-])[nH]1 + water (O),nitration of the aromatic ring with nitric acid,-23.1
CN(C)Cn1ccnn1 + chlorine (ClCl) -> CN(C)Cn1nncc1Cl + hydrogen chloride (Cl),chlorination of the aromatic ring,-25.2
CN(C)Cn1ccnn1 + chlorine (ClCl) -> CN(C)Cn1cc(Cl)nn1 + hydrogen chloride (Cl),chlorination of the aromatic ring,-26.3
CN(C)Cn1ccnn1 + chlorine (ClCl) -> CN(CCl)Cn1ccnn1 + hydrogen chloride (Cl),chlorination of a saturated carbon,-32.2
CN(C)Cn1ccnn1 + nitric acid (O[N+](=O)[O-]) -> CN(C)Cn1nncc1[N+](=O)[O-] + water (O),nitration of the aromatic ring with nitric acid,-22.5
CN(C)Cn1ccnn1 + nitric acid (O[N+](=O)[O-]) -> CN(C)Cn1cc([N+](=O)[O-])nn1 + water (O),nitration of the aromatic ring with nitric acid,-24.9
CN(C)Cn1ccnn1 + chlorine (ClCl) -> CN(C)C(Cl)n1ccnn1 + hydrogen chloride (Cl),chlorination of a saturated carbon,-29.1
CN(C)c1[nH]cc(NN)c1Br + hydrogen chloride (Cl) -> CN(C)c1[nH]cc(NN)c1Cl + hydrogen bromide (Br),exchange of bromine for chlorine,1.8
CN(C)c1[nH]cc(NN)c1Br + chlorine (ClCl) -> CN(C)c1[nH]c(Cl)c(NN)c1Br + hydrogen chloride (Cl),chlorination of the aromatic ring,-26.1
CN(C)c1[nH]cc(NN)c1Br + nitric acid (O[N+](=O)[O-]) -> CN(C)c1[nH]c([N+](=O)[O-])c(NN)c1Br + water (O),nitration of the aromatic ring with nitric acid,-32.7
CN(C)c1[nH]cc(NN)c1Br + chlorine (ClCl) -> CN(CCl)c1[nH]cc(NN)c1Br + hydrogen chloride (Cl),chlorination of a saturated carbon,-33.5
CN(C)c1c(CCCP(C)c2cnn(C(N)=O)c2Cl)ccnc1N + nitric acid (O[N+](=O)[O-]) -> CN(C)c1c(N)ncc([N+](=O)[O-])c1CCCP(C)c1cnn(C(N)=O)c1Cl + water (O),nitration of the aromatic ring with nitric acid,-27.0
CN(C)c1c(CCCP(C)c2cnn(C(N)=O)c2Cl)ccnc1N + chlorine (ClCl) -> CN(C)c1c(CCCP(CCl)c2cnn(C(N)=O)c2Cl)ccnc1N + hydrogen chloride (Cl),chlorination of a saturated carbon,-23.7
CN(C)c1c(CCCP(C)c2cnn(C(N)=O)c2Cl)ccnc1N + chlorine (ClCl) -> CN(C)c1c(CCCP(C)c2cnn(C(N)=O)c2Cl)cc(Cl)nc1N + hydrogen chloride (Cl),chlorination of the aromatic ring,-31.3
CN(C)c1c(CCCP(C)c2cnn(C(N)=O)c2Cl)ccnc1N + nitric acid (O[N+](=O)[O-]) -> CN(C)c1c(CCCP(C)c2cnn(C(N)=O)c2Cl)cc([N+](=O)[O-])nc1N + water (O),nitration of the aromatic ring with nitric acid,-32.2
CN(C)c1c(CCCP(C)c2cnn(C(N)=O)c2Cl)ccnc1N + methane (C) -> CCCc1ccnc(N)c1N(C)C + CP(C)c1cnn(C(N)=O)c1Cl,exchange of groups with methane,4.9
CN(C)c1c(CCCP(C)c2cnn(C(N)=O)c2Cl)ccnc1N + methane (C) -> CCP(C)c1cnn(C(N)=O)c1Cl + CCc1ccnc(N)c1N(C)C,exchange of groups with methane,5.9
CN(C)c1c(CCCP(C)c2cnn(C(N)=O)c2Cl)ccnc1N + chlorine (ClCl) -> CN(C)c1c(N)ncc(Cl)c1CCCP(C)c1cnn(C(N)=O)c1Cl + hydrogen chloride (Cl),chlorination of the aromatic ring,-26.2
CN(C)c1c(CCCP(C)c2cnn(C(N)=O)c2Cl)ccnc1N + chlorine (ClCl) -> CN(C)c1c(CCC(Cl)P(C)c2cnn(C(N)=O)c2Cl)ccnc1N + hydrogen chloride (Cl),chlorination of a saturated carbon,-27.8
CN(C)c1c(Cc2nnno2)ncnc1N(C)C(F)C#N + methane (C) -> Cc1ncnc(N(C)C(F)C#N)c1N(C)C + Cc1nnno1,exchange of groups with methane,0.0
CN(C)c1c(Cc2nnno2)ncnc1N(C)C(F)C#N + methane (C) -> acetonitrile (CC#N) + CN(C)c1c(Cc2nnno2)ncnc1N(C)CF,exchange of groups with methane,-4.3
CN(C)c1c(Cc2nnno2)ncnc1N(C)C(F)C#N + chlorine (ClCl) -> CN(C)c1c(C(Cl)c2nnno2)ncnc1N(C)C(F)C#N + hydrogen chloride (Cl),chlorination of a saturated carbon,-20.3
CN(C)c1c(Cc2nnno2)ncnc1N(C)C(F)C#N + water (O) -> CN(C)c1c(Cc2nnno2)ncnc1N(C)C(F)C(N)=O,addition of water to the C≡N bond,-22.4
CN(C)c1c(Cc2nnno2)ncnc1N(C)C(F)C#N + chlorine (ClCl) -> CN(C)c1c(Cc2nnno2)ncnc1N(C)C(F)(Cl)C#N + hydrogen chloride (Cl),chlorination of a saturated carbon,-23.3
CN(C)c1c(Cc2nnno2)ncnc1N(C)C(F)C#N + chlorine (ClCl) -> CN(C)c1c(Cc2nnno2)nc(Cl)nc1N(C)C(F)C#N + hydrogen chloride (Cl),chlorination of the aromatic ring,-29.5
CN(C)c1c(Cc2nnno2)ncnc1N(C)C(F)C#N + nitric acid (O[N+](=O)[O-]) -> CN(C)c1c(Cc2nnno2)nc([N+](=O)[O-])nc1N(C)C(F)C#N + water (O),nitration of the aromatic ring with nitric acid,-23.6
CN(C)c1c(F)cccc1S(C)(=O)=O + chlorine (ClCl) -> CN(C)c1c(F)cccc1S(=O)(=O)CCl + hydrogen chloride (Cl),chlorination of a saturated carbon,-23.9
CN(C)c1c(F)cccc1S(C)(=O)=O + chlorine (ClCl) -> CN(C)c1c(S(C)(=O)=O)ccc(Cl)c1F + hydrogen chloride (Cl),chlorination of the aromatic ring,-26.4
CN(C)c1c(F)cccc1S(C)(=O)=O + chlorine (ClCl) -> CN(CCl)c1c(F)cccc1S(C)(=O)=O + hydrogen chloride (Cl),chlorination of a saturated carbon,-32.7
CN(C)c1c(F)cccc1S(C)(=O)=O + nitric acid (O[N+](=O)[O-]) -> CN(C)c1c(F)cc([N+](=O)[O-])cc1S(C)(=O)=O + water (O),nitration of the aromatic ring with nitric acid,-27.4
CN(C)c1c(F)cccc1S(C)(=O)=O + chlorine (ClCl) -> CN(C)c1c(F)ccc(Cl)c1S(C)(=O)=O + hydrogen chloride (Cl),chlorination of the aromatic ring,-19.1
CN(C)c1c(F)cccc1S(C)(=O)=O + nitric acid (O[N+](=O)[O-]) -> CN(C)c1c(F)ccc([N+](=O)[O-])c1S(C)(=O)=O + water (O),nitration of the aromatic ring with nitric acid,-17.9
CN(C)c1c(OC(F)(F)F)c(F)nc2ccccc12 + nitric acid (O[N+](=O)[O-]) -> CN(C)c1c(OC(F)(F)F)c(F)nc2cccc([N+](=O)[O-])c12 + water (O),nitration of the aromatic ring with nitric acid,-20.7
CN(C)c1c(OC(F)(F)F)c(F)nc2ccccc12 + chlorine (ClCl) -> CN(C)c1c(OC(F)(F)F)c(F)nc2cc(Cl)ccc12 + hydrogen chloride (Cl),chlorination of the aromatic ring,-29.0
CN(C)c1c(OC(F)(F)F)c(F)nc2ccccc12 + nitric acid (O[N+](=O)[O-]) -> CN(C)c1c(OC(F)(F)F)c(F)nc2cc([N+](=O)[O-])ccc12 + water (O),nitration of the aromatic ring with nitric acid,-29.0
CN(C)c1c(OC(F)(F)F)c(F)nc2ccccc12 + chlorine (ClCl) -> CN(CCl)c1c(OC(F)(F)F)c(F)nc2ccccc12 + hydrogen chloride (Cl),chlorination of a saturated carbon,-30.5
CN(C)c1c(OC(F)(F)F)c(F)nc2ccccc12 + chlorine (ClCl) -> CN(C)c1c(OC(F)(F)F)c(F)nc2ccc(Cl)cc12 + hydrogen chloride (Cl),chlorination of the aromatic ring,-27.0
CN(C)c1c(OCC23CCCCCC2CC3)ccnc1Cl + chlorine (ClCl) -> CN(C)c1c(OCC23CCCCCC2CC3)cc(Cl)nc1Cl + hydrogen chloride (Cl),chlorination of the aromatic ring,-29.0
CN(C)c1c(OCC23CCCCCC2CC3)ccnc1Cl + methane (C) -> CC12CCCCCC1CC2 + COc1ccnc(Cl)c1N(C)C,exchange of groups with methane,5.3
CN(C)c1c(OCC23CCCCCC2CC3)ccnc1Cl + chlorine (ClCl) -> CN(C)c1c(OC(Cl)C23CCCCCC2CC3)ccnc1Cl + hydrogen chloride (Cl),chlorination of a saturated carbon,-32.2
CN(C)c1c(OCC23CCCCCC2CC3)ccnc1Cl + hydrogen ([H][H]) -> CC1CCCCCC1(C)COc1ccnc(Cl)c1N(C)C,opening of the four-membered ring with hydrogen,-28.5
CN(C)c1c(OCC23CCCCCC2CC3)ccnc1Cl + hydrogen ([H][H]) -> CN(C)c1c(OCC2CCCCCCCC2)ccnc1Cl,opening of the four-membered ring with hydrogen,-19.7
CN(C)c1c(OCC23CCCCCC2CC3)ccnc1Cl + nitric acid (O[N+](=O)[O-]) -> CN(C)c1c(Cl)ncc([N+](=O)[O-])c1OCC12CCCCCC1CC2 + water (O),nitration of the aromatic ring with nitric acid,-24.9
CN(C)c1c(OCC23CCCCCC2CC3)ccnc1Cl + chlorine (ClCl) -> CN(C)c1c(OCC23CCCCCC2C(Cl)C3)ccnc1Cl + hydrogen chloride (Cl),chlorination of a saturated carbon,-31.2
CN(C)c1c(OCC23CCCCCC2CC3)ccnc1Cl + chlorine (ClCl) -> CN(C)c1c(Cl)ncc(Cl)c1OCC12CCCCCC1CC2 + hydrogen chloride (Cl),chlorination of the aromatic ring,-26.5